Calculated bond lengths and angles (isolated molecules, atoms numbered as in the SMILES, hydrogens last)

CC(=O)CC(=O)[C@H](O)Br

| bond | length (Å) |
| --- | --- |
| C1-C2 | 1.502 |
| C2=O3 | 1.210 |
| C2-C4 | 1.521 |
| C4-C5 | 1.504 |
| C5=O6 | 1.210 |
| C5-C7 | 1.520 |
| C7-O8 | 1.351 |
| C7-Br9 | 2.012 |

| angle | value (degrees) |
| --- | --- |
| C1-C2-O3 | 122.8 |
| C1-C2-C4 | 115.9 |
| O3-C2-C4 | 121.3 |
| C2-C4-C5 | 111.4 |
| C4-C5-O6 | 122.7 |
| C4-C5-C7 | 119.3 |
| O6-C5-C7 | 118.0 |
| C5-C7-O8 | 112.0 |
| C5-C7-Br9 | 102.6 |
| O8-C7-Br9 | 112.2 |

CC#CC1=CCC[C@H]1[N+](=O)[O-]

| bond | length (Å) |
| --- | --- |
| C1-C2 | 1.458 |
| C2#C3 | 1.209 |
| C3-C4 | 1.420 |
| C4=C5 | 1.341 |
| C5-C6 | 1.498 |
| C6-C7 | 1.538 |
| C7-C8 | 1.528 |
| C8-N9 | 1.513 |
| N9=O10 | 1.221 |
| N9-O11 | 1.220 |
| C8-C4 | 1.511 |

| angle | value (degrees) |
| --- | --- |
| C1-C2-C3 | 179.5 |
| C2-C3-C4 | 176.6 |
| C3-C4-C5 | 128.1 |
| C3-C4-C8 | 121.4 |
| C5-C4-C8 | 110.5 |
| C4-C5-C6 | 112.7 |
| C5-C6-C7 | 103.2 |
| C6-C7-C8 | 105.9 |
| C7-C8-N9 | 111.4 |
| C7-C8-C4 | 104.1 |
| N9-C8-C4 | 108.3 |
| C8-N9-O10 | 117.2 |
| C8-N9-O11 | 117.3 |
| O10-N9-O11 | 125.5 |

COc1ccc(-c2ccc(CCO)cc2)cc1

| bond | length (Å) |
| --- | --- |
| C1-O2 | 1.414 |
| O2-C3 | 1.359 |
| C3:C4 | 1.396 |
| C4:C5 | 1.383 |
| C5:C6 | 1.401 |
| C6-C7 | 1.477 |
| C7:C8 | 1.396 |
| C8:C9 | 1.391 |
| C9:C10 | 1.395 |
| C10-C11 | 1.503 |
| C11-C12 | 1.526 |
| C12-O13 | 1.415 |
| C10:C14 | 1.396 |
| C14:C15 | 1.388 |
| C6:C16 | 1.392 |
| C16:C17 | 1.394 |
| C17:C3 | 1.391 |
| C15:C7 | 1.399 |

| angle | value (degrees) |
| --- | --- |
| C1-O2-C3 | 116.9 |
| O2-C3-C4 | 115.8 |
| O2-C3-C17 | 124.5 |
| C4-C3-C17 | 119.6 |
| C3-C4-C5 | 120.1 |
| C4-C5-C6 | 121.2 |
| C5-C6-C7 | 121.1 |
| C5-C6-C16 | 117.8 |
| C7-C6-C16 | 121.2 |
| C6-C7-C8 | 121.1 |
| C6-C7-C15 | 120.9 |
| C8-C7-C15 | 118.0 |
| C7-C8-C9 | 120.9 |
| C8-C9-C10 | 121.1 |

NC[C@H]1C[C@H]([N+](=O)[O-])[C@H]2CCCC[C@]12OCC=O

| bond | length (Å) |
| --- | --- |
| N1-C2 | 1.462 |
| C2-C3 | 1.518 |
| C3-C4 | 1.546 |
| C4-C5 | 1.536 |
| C5-N6 | 1.499 |
| N6=O7 | 1.223 |
| N6-O8 | 1.222 |
| C5-C9 | 1.524 |
| C9-C10 | 1.515 |
| C10-C11 | 1.528 |
| C11-C12 | 1.527 |
| C12-C13 | 1.531 |
| C13-C14 | 1.522 |
| C14-O15 | 1.435 |
| O15-C16 | 1.413 |
| C16-C17 | 1.508 |
| C17=O18 | 1.205 |
| C14-C3 | 1.543 |
| C14-C9 | 1.532 |

| angle | value (degrees) |
| --- | --- |
| N1-C2-C3 | 112.1 |
| C2-C3-C4 | 110.5 |
| C2-C3-C14 | 118.7 |
| C4-C3-C14 | 103.5 |
| C3-C4-C5 | 106.2 |
| C4-C5-N6 | 112.5 |
| C4-C5-C9 | 104.8 |
| N6-C5-C9 | 109.4 |
| C5-N6-O7 | 117.7 |
| C5-N6-O8 | 117.4 |
| O7-N6-O8 | 124.9 |
| C5-C9-C10 | 118.4 |
| C5-C9-C14 | 102.6 |
| C10-C9-C14 | 113.5 |

NC[C@H]1C[C@H]([N+](=O)[O-])[C@@H]2CCCC[C@]12OCC=O

| bond | length (Å) |
| --- | --- |
| N1-C2 | 1.458 |
| C2-C3 | 1.532 |
| C3-C4 | 1.544 |
| C4-C5 | 1.526 |
| C5-N6 | 1.501 |
| N6=O7 | 1.219 |
| N6-O8 | 1.224 |
| C5-C9 | 1.534 |
| C9-C10 | 1.530 |
| C10-C11 | 1.523 |
| C11-C12 | 1.523 |
| C12-C13 | 1.526 |
| C13-C14 | 1.523 |
| C14-O15 | 1.438 |
| O15-C16 | 1.391 |
| C16-C17 | 1.506 |
| C17=O18 | 1.203 |
| C14-C3 | 1.543 |
| C14-C9 | 1.534 |

| angle | value (degrees) |
| --- | --- |
| N1-C2-C3 | 113.7 |
| C2-C3-C4 | 114.1 |
| C2-C3-C14 | 115.1 |
| C4-C3-C14 | 105.5 |
| C3-C4-C5 | 105.1 |
| C4-C5-N6 | 115.3 |
| C4-C5-C9 | 105.7 |
| N6-C5-C9 | 109.4 |
| C5-N6-O7 | 119.7 |
| C5-N6-O8 | 115.5 |
| O7-N6-O8 | 124.7 |
| C5-C9-C10 | 113.0 |
| C5-C9-C14 | 100.6 |
| C10-C9-C14 | 111.9 |

NN(CO)c1nc(F)c(Cl)c(Cl)n1

| bond | length (Å) |
| --- | --- |
| N1-N2 | 1.405 |
| N2-C3 | 1.449 |
| C3-O4 | 1.403 |
| N2-C5 | 1.356 |
| C5:N6 | 1.343 |
| N6:C7 | 1.305 |
| C7-F8 | 1.318 |
| C7:C9 | 1.393 |
| C9-Cl10 | 1.706 |
| C9:C11 | 1.393 |
| C11-Cl12 | 1.713 |
| C11:N13 | 1.320 |
| N13:C5 | 1.344 |

| angle | value (degrees) |
| --- | --- |
| N1-N2-C3 | 116.9 |
| N1-N2-C5 | 120.4 |
| C3-N2-C5 | 119.7 |
| N2-C3-O4 | 113.4 |
| N2-C5-N6 | 117.7 |
| N2-C5-N13 | 116.6 |
| N6-C5-N13 | 125.7 |
| C5-N6-C7 | 115.5 |
| N6-C7-F8 | 116.4 |
| N6-C7-C9 | 125.1 |
| F8-C7-C9 | 118.6 |
| C7-C9-Cl10 | 121.9 |
| C7-C9-C11 | 113.9 |
| Cl10-C9-C11 | 124.2 |